# Calculated conformers of COC(=O)c1cc(/C=C\C(=O)O)c(Cl)c([N+](=O)[O-])c1 (isolated molecules, atoms numbered as in the SMILES, hydrogens last, machine-learned potential, ±0.1 kcal/mol)

| conformer | shape | ΔE (kcal/mol) |
| --- | --- | --- |
| 1 | C1-O2-C3-O4 0°; O2-C3-C5-C6 -177°; C6-C7-C8-C9 52°; C8-C9-C10-O11 4°; C9-C10-O12-H26 -179° | 0.00 |
| 2 | C1-O2-C3-O4 -1°; O2-C3-C5-C6 -3°; C6-C7-C8-C9 -51°; C8-C9-C10-O11 0°; C9-C10-O12-H26 179° | 0.15 |
| 3 | C1-O2-C3-O4 0°; O2-C3-C5-C6 -2°; C6-C7-C8-C9 -52°; C8-C9-C10-O11 0°; C9-C10-O12-H26 179° | 0.20 |